A relaxed molecule: calculated positions (Å); atoms in no particular order

atom x y z
C1 0.028 -0.302 -0.033
C2 -0.094 2.178 -0.360
N3 0.463 1.712 -2.873
H4 0.666 2.836 0.062
F5 -0.026 -3.449 1.362
O6 -0.081 -1.350 0.878
H7 0.256 -0.532 -1.059
H8 -1.047 2.704 -0.293
C9 0.216 1.930 -1.765
C10 -0.164 0.923 0.448
F11 -0.745 -2.880 -0.588
O12 -0.451 1.184 1.748
H13 -0.485 0.351 2.230
C14 0.122 -2.585 0.377
F15 1.343 -2.721 -0.135

Bonds of each atom but hydrogen, with their lengths:
C1: O6 1.393, H7 1.076, C10 1.330
C2: H4 1.090, H8 1.091, C9 1.460, C10 1.494
N3: C9 1.156
F5: C14 1.319
O6: C1 1.393, C14 1.348
C9: C2 1.460, N3 1.156
C10: C1 1.330, C2 1.494, O12 1.357
F11: C14 1.330
O12: C10 1.357, H13 0.963
C14: F5 1.319, O6 1.348, F11 1.330, F15 1.331
F15: C14 1.331

Double bond: C1=C10
Triple bond: N3#C9

SMILES: N#CC/C(O)=C/OC(F)(F)F

Atoms in the order of the SMILES: N3, C9, C2, C10, O12, C1, O6, C14, F5, F15, F11